Heats of reaction, calculated (isolated molecules, 298.15 K, ±2 kJ/mol)

| reaction | type | reaction enthalpy (kJ/mol) | Gibbs energy of reaction (kJ/mol) |
| --- | --- | --- | --- |
| ClC1CCCOC1 + ClCl -> ClC1CCCOC1Cl + Cl | chlorination of a saturated carbon | -135.0 | -131.9 |
| ClC1CCCOC1 + O -> OC1CCCOC1 + Cl | exchange of chlorine for hydroxyl | 21.7 | 24.8 |
| ClC1CCCS1 + ClCl -> ClC1(Cl)CCCS1 + Cl | chlorination of a saturated carbon | -103.6 | -101.1 |
| ClC1CCCS1 + ClCl -> ClC1CSC(Cl)C1 + Cl | chlorination of a saturated carbon | -122.0 | -120.1 |
| ClC1CCCSC1 + OO -> O=S1CCCC(Cl)C1 + O | oxidation of the sulfur atom with hydrogen peroxide | -215.3 | -209.4 |
| ClC1CCCSC1 -> C1=CCSCC1 + Cl | loss of hydrogen chloride | 73.2 | 26.9 |
| ClC1CNCCNC1 + ClCl -> ClC1CNCCNC1Cl + Cl | chlorination of a saturated carbon | -139.1 | -136.7 |
| ClC1CNCCNC1 -> C1=CNCCNC1 + Cl | loss of hydrogen chloride | 45.4 | 0.6 |